Relaxed molecules: calculated positions (Å); atoms in the order of the SMILES, hydrogens last

34
C11H16N2O4S
C 1.583 -0.036 5.613
O 1.894 0.348 4.289
C 0.910 0.210 3.362
C -0.359 -0.288 3.629
C -1.287 -0.385 2.590
C -0.974 0.012 1.300
C -1.998 -0.063 0.198
N -1.461 -0.673 -1.003
C -1.232 0.030 -2.121
O -1.564 1.192 -2.302
C -0.503 -0.739 -3.218
N -0.026 -2.035 -2.798
S 0.943 0.213 -3.785
C 0.386 1.751 -4.438
O 1.739 0.451 -2.612
O 1.497 -0.552 -4.869
C 0.311 0.506 1.047
C 1.243 0.604 2.062
H 2.478 0.149 6.197
H 0.759 0.557 6.013
H 1.327 -1.096 5.667
H -0.640 -0.606 4.621
H -2.274 -0.778 2.803
H -2.868 -0.627 0.536
H -2.333 0.931 -0.093
H -1.141 -1.628 -0.991
H -1.171 -0.839 -4.073
H 0.251 -2.579 -3.604
H 0.799 -1.923 -2.217
H 1.276 2.207 -4.867
H -0.042 2.344 -3.640
H -0.346 1.551 -5.216
H 0.587 0.811 0.044
H 2.238 0.982 1.875

SMILES: COc1ccc(CNC(=O)[C@H](N)S(C)(=O)=O)cc1


30
C9H17N3O
C 2.516 0.993 1.900
C 1.606 -0.044 1.235
C 0.668 0.594 0.218
C -0.132 -0.440 -0.566
C -1.143 0.115 -1.580
C -0.445 0.976 -2.630
C -2.219 0.938 -0.873
C -1.807 -1.072 -2.274
C 0.829 -0.738 2.325
O -0.261 -0.412 2.724
N 1.571 -1.824 2.883
N 0.962 -2.362 3.833
N 0.482 -2.902 4.693
H 1.914 1.751 2.402
H 3.176 0.531 2.633
H 3.128 1.485 1.146
H 2.230 -0.799 0.750
H 0.000 1.273 0.750
H 1.273 1.197 -0.461
H -0.678 -1.074 0.139
H 0.567 -1.092 -1.100
H 0.353 0.418 -3.125
H -0.011 1.874 -2.191
H -1.156 1.294 -3.394
H -2.979 1.257 -1.587
H -2.708 0.352 -0.093
H -1.803 1.833 -0.410
H -2.546 -0.732 -3.001
H -1.069 -1.679 -2.800
H -2.316 -1.710 -1.549

SMILES: C[C@H](CCC(C)(C)C)C(=O)N=[N+]=[N-]


13
C3H7Br2N
N -0.508 -1.613 -0.264
C -0.265 -0.363 -0.982
C -0.294 0.807 -0.009
C 0.764 0.684 1.064
Br 0.485 2.003 2.454
Br 2.546 0.872 0.323
H -0.283 -2.408 -0.844
H -1.487 -1.696 -0.020
H -0.989 -0.165 -1.779
H 0.718 -0.425 -1.447
H -1.264 0.834 0.494
H -0.171 1.752 -0.537
H 0.748 -0.284 1.547

SMILES: NCCC(Br)Br


26
C12H11ClOS
C 3.944 -0.341 1.148
C 2.746 -0.135 0.585
C 1.528 -0.685 1.144
C 0.289 -0.499 0.643
C -0.841 -1.160 1.361
O -0.694 -1.934 2.281
S -2.448 -0.689 0.777
C -3.422 -1.655 1.938
C 0.007 0.343 -0.543
C 0.162 1.728 -0.483
C -0.095 2.525 -1.592
C -0.513 1.924 -2.771
Cl -0.834 2.908 -4.159
C -0.676 0.548 -2.859
C -0.415 -0.235 -1.742
H 4.042 -0.928 2.052
H 4.846 0.070 0.719
H 2.667 0.456 -0.318
H 1.616 -1.306 2.028
H -3.177 -1.370 2.957
H -4.464 -1.433 1.722
H -3.227 -2.714 1.800
H 0.480 2.188 0.443
H 0.023 3.598 -1.545
H -1.001 0.102 -3.787
H -0.542 -1.307 -1.802

SMILES: C=C/C=C(/C(=O)SC)c1ccc(Cl)cc1


23
C7H11NO3S
C -1.988 -2.655 -1.657
C -1.328 -1.493 -1.767
C -0.589 -0.940 -0.652
C 0.105 0.222 -0.659
C 0.218 1.171 -1.828
N -0.570 2.392 -1.697
C 0.791 0.679 0.553
O 1.398 1.721 0.645
S 0.745 -0.371 2.073
C 1.730 0.579 3.182
O -0.607 -0.393 2.557
O 1.423 -1.605 1.793
H -1.982 -3.212 -0.730
H -2.540 -3.068 -2.488
H -1.349 -0.954 -2.703
H -0.623 -1.530 0.256
H 1.260 1.463 -1.943
H -0.073 0.664 -2.745
H -1.535 2.168 -1.491
H -0.222 2.940 -0.921
H 2.732 0.682 2.779
H 1.267 1.546 3.342
H 1.738 -0.007 4.099

SMILES: C=C/C=C(\CN)C(=O)S(C)(=O)=O


20
C6H10N2O2
C -0.514 -2.764 0.412
C -0.063 -1.556 -0.396
C -0.206 -0.277 0.413
C 0.201 0.996 -0.361
N -0.660 1.167 -1.517
C 1.594 0.876 -0.824
N 2.681 0.780 -1.203
C 0.085 2.167 0.627
O -0.848 2.923 0.642
O 1.099 2.206 1.502
H -1.558 -2.666 0.713
H 0.084 -2.878 1.316
H -0.419 -3.680 -0.168
H -0.649 -1.469 -1.309
H 0.978 -1.679 -0.697
H 0.393 -0.336 1.323
H -1.247 -0.137 0.715
H -0.306 1.910 -2.108
H -1.567 1.475 -1.187
H 0.923 2.939 2.107

SMILES: CCC[C@](N)(C#N)C(=O)O